Calculated conformers of O/N=C/CS[C@]12CC[C@H](Cl)N[C@H]1SCNc1ncnnc12 (gas phase, atoms numbered as in the SMILES, hydrogens last, from a machine-learned potential, ±0.1 kcal/mol)

| conformer | shape | ΔE (kcal/mol) |
| --- | --- | --- |
| 1 | H22-O1-N2-C3 -180°; N2-C3-C4-S5 -113°; C3-C4-S5-C6 -99°; C4-S5-C6-C7 -69°; S5 on C6 axial; C21 on C6 equatorial; Cl10 on C9 equatorial; S13 on C12 axial | 0.00 |
| 2 | H22-O1-N2-C3 180°; N2-C3-C4-S5 111°; C3-C4-S5-C6 158°; C4-S5-C6-C7 -70°; S5 on C6 axial; C21 on C6 equatorial; Cl10 on C9 equatorial; S13 on C12 axial | 0.83 |
| 3 | H22-O1-N2-C3 -180°; N2-C3-C4-S5 100°; C3-C4-S5-C6 71°; C4-S5-C6-C7 -79°; S5 on C6 axial; C21 on C6 equatorial; Cl10 on C9 equatorial; S13 on C12 axial | 0.91 |
| 4 | H22-O1-N2-C3 180°; N2-C3-C4-S5 -113°; C3-C4-S5-C6 -113°; C4-S5-C6-C7 -70° | 1.36 |
| 5 | H22-O1-N2-C3 -180°; N2-C3-C4-S5 111°; C3-C4-S5-C6 156°; C4-S5-C6-C7 -76° | 1.74 |